Vibrations, computed (gas phase, harmonic):

COCC(=O)NC[N+](=O)[O-], C4H8N2O4

Harmonic vibrations (cm^-1): 46, 52, 72, 89, 135, 183, 239, 313, 331, 401, 479, 513, 562, 572, 641, 686, 729, 867, 896, 956, 1042, 1097, 1144, 1191, 1198, 1230, 1254, 1309, 1312, 1362, 1374, 1410, 1466, 1475, 1492, 1509, 1520, 1549, 1631, 1783, 3018, 3050, 3087, 3111, 3122, 3153, 3193, 3621
Zero-point energy: 367.6 kJ/mol
Entropy at 298.15 K (vibrations below 60 cm^-1 counted as 60): 427.9 J/(mol K)
Rotational constants (GHz): 2.310, 0.840, 0.710

COCC(=O)NCc1ccc([N+](=O)[O-])cc1, C10H12N2O4

Harmonic vibrations (cm^-1): 17, 23, 49, 60, 67, 91, 117, 149, 196, 218, 228, 278, 306, 349, 383, 418, 421, 472, 519, 528, 545, 626, 639, 659, 677, 717, 769, 817, 857, 865, 872, 889, 985, 1010, 1014, 1036, 1038, 1041, 1111, 1124, 1133, 1164, 1190, 1198, 1235, 1238, 1259, 1266, 1301, 1339, 1351, 1386, 1391, 1401, 1451, 1479, 1481, 1500, 1502, 1520, 1534, 1574, 1585, 1650, 1656, 1745, 3007, 3014, 3055, 3070, 3070, 3125, 3150, 3183, 3195, 3235, 3235, 3629
Zero-point energy: 578.2 kJ/mol
Entropy at 298.15 K (vibrations below 60 cm^-1 counted as 60): 528.8 J/(mol K)
Rotational constants (GHz): 1.107, 0.204, 0.201

COCCC(=O)NC[N+](=O)[O-], C5H10N2O4

Harmonic vibrations (cm^-1): 28, 49, 62, 74, 92, 150, 226, 238, 266, 313, 351, 365, 467, 525, 562, 616, 700, 720, 744, 850, 868, 891, 970, 1032, 1095, 1106, 1160, 1174, 1190, 1218, 1252, 1272, 1301, 1308, 1356, 1372, 1410, 1423, 1466, 1468, 1484, 1502, 1514, 1527, 1574, 1627, 1778, 3004, 3012, 3046, 3069, 3076, 3124, 3141, 3147, 3197, 3538
Zero-point energy: 443.2 kJ/mol
Entropy at 298.15 K (vibrations below 60 cm^-1 counted as 60): 454.6 J/(mol K)
Rotational constants (GHz): 1.530, 0.785, 0.596

COCCC(=O)NC[SiH3], C5H13NO2Si

Harmonic vibrations (cm^-1): 12, 28, 63, 89, 128, 147, 223, 234, 255, 273, 312, 374, 493, 500, 570, 606, 656, 723, 768, 818, 853, 937, 941, 959, 966, 977, 1038, 1096, 1111, 1165, 1187, 1205, 1251, 1258, 1275, 1288, 1317, 1373, 1422, 1450, 1465, 1483, 1501, 1513, 1527, 1583, 1736, 2236, 2250, 2264, 2990, 3005, 3032, 3049, 3064, 3065, 3116, 3132, 3146, 3574
Zero-point energy: 472.9 kJ/mol
Entropy at 298.15 K (vibrations below 60 cm^-1 counted as 60): 451.9 J/(mol K)
Rotational constants (GHz): 1.598, 0.864, 0.619

COCCC(=O)NCc1ccccc1, C11H15NO2

Harmonic vibrations (cm^-1): 3, 17, 52, 70, 74, 137, 149, 214, 237, 254, 291, 317, 347, 405, 411, 486, 509, 579, 619, 628, 665, 714, 741, 770, 827, 844, 861, 865, 937, 962, 992, 1009, 1017, 1019, 1039, 1050, 1092, 1107, 1110, 1164, 1172, 1187, 1198, 1200, 1236, 1251, 1267, 1277, 1311, 1337, 1364, 1369, 1386, 1420, 1468, 1483, 1485, 1489, 1501, 1513, 1528, 1532, 1578, 1632, 1653, 1742, 2990, 3004, 3034, 3064, 3068, 3070, 3134, 3137, 3143, 3166, 3180, 3188, 3196, 3206, 3564
Zero-point energy: 647.8 kJ/mol
Entropy at 298.15 K (vibrations below 60 cm^-1 counted as 60): 494.0 J/(mol K)
Rotational constants (GHz): 0.926, 0.480, 0.390

COCCC(=O)NCc1ccncc1, C10H14N2O2

Harmonic vibrations (cm^-1): 11, 15, 54, 72, 78, 135, 151, 216, 239, 249, 285, 313, 344, 384, 408, 493, 509, 579, 623, 658, 678, 740, 762, 814, 838, 859, 866, 898, 963, 984, 1006, 1009, 1022, 1042, 1093, 1094, 1109, 1115, 1164, 1187, 1200, 1237, 1245, 1248, 1251, 1277, 1296, 1312, 1366, 1374, 1389, 1421, 1447, 1468, 1483, 1484, 1501, 1513, 1528, 1530, 1578, 1611, 1648, 1740, 2991, 3006, 3034, 3067, 3068, 3071, 3133, 3137, 3145, 3167, 3174, 3186, 3199, 3566
Zero-point energy: 617.0 kJ/mol
Entropy at 298.15 K (vibrations below 60 cm^-1 counted as 60): 492.7 J/(mol K)
Rotational constants (GHz): 0.946, 0.457, 0.376